**Bonds broken and formed, calculated (isolated molecules, 298.15 K, bond dissociation enthalpies in kJ/mol, ±2 kJ/mol)**

CNC(=O)OCSC + chlorine, ClCl → hydrogen chloride, Cl + CSCOC(=O)NCCl; broken H-C in CNC(=O)OCSC 390.7, Cl-Cl in chlorine, ClCl 242.0; formed H-Cl in hydrogen chloride, Cl 431.1, C-Cl in CSCOC(=O)NCCl 327.6; ΔH 632.7 - 758.7 = -126.0 kJ/mol

CNC(=O)OC[N+](=O)[O-] + chlorine, ClCl → hydrogen chloride, Cl + CNC(=O)OC(Cl)[N+](=O)[O-]; broken H-C in CNC(=O)OC[N+](=O)[O-] 406.0, Cl-Cl in chlorine, ClCl 242.0; formed H-Cl in hydrogen chloride, Cl 431.1, C-Cl in CNC(=O)OC(Cl)[N+](=O)[O-] 313.9; ΔH 648.0 - 745.0 = -97.0 kJ/mol